# Calculated effects of one substituent (isolated molecules, 298.15 K, from a machine-learned potential, ±1.7 kJ/mol)

## Bond dissociation enthalpy

| substituent | molecule | product | bond dissociation enthalpy (kJ/mol) |
| --- | --- | --- | --- |
| silyl | silylcyclobutane ([SiH3]C1CCC1) | [SiH3]C1[CH]CC1 + [H] | 410.4 |
| acetyl | acetylcyclobutane (CC(=O)C1CCC1) | CC(=O)C1[CH]CC1 + [H] | 417.9 |
| methylsulfinyl | methylsulfinylcyclobutane (CS(=O)C1CCC1) | CS(=O)C1[CH]CC1 + [H] | 418.9 |
| 4-cyanophenyl | (4-cyanophenyl)cyclobutane (N#Cc1ccc(C2CCC2)cc1) | N#Cc1ccc(C2[CH]CC2)cc1 + [H] | 419.4 |
| 4-chlorophenyl | (4-chlorophenyl)cyclobutane (Clc1ccc(C2CCC2)cc1) | Clc1ccc(C2[CH]CC2)cc1 + [H] | 419.4 |
| 4-(trifluoromethyl)phenyl | (4-(trifluoromethyl)phenyl)cyclobutane (FC(F)(F)c1ccc(C2CCC2)cc1) | FC(F)(F)c1ccc(C2[CH]CC2)cc1 + [H] | 419.4 |
| difluoromethyl | difluoromethylcyclobutane (FC(F)C1CCC1) | FC(F)C1[CH]CC1 + [H] | 419.9 |
| chloro | chlorocyclobutane (ClC1CCC1) | ClC1[CH]CC1 + [H] | 420.5 |
| fluoromethyl | fluoromethylcyclobutane (FCC1CCC1) | FCC1[CH]CC1 + [H] | 420.8 |
| amino | aminocyclobutane (NC1CCC1) | NC1[CH]CC1 + [H] | 421.6 |
| methoxy | methoxycyclobutane (COC1CCC1) | COC1[CH]CC1 + [H] | 424.7 |
| cyano | cyanocyclobutane (N#CC1CCC1) | N#CC1[CH]CC1 + [H] | 425.0 |

| substituent | molecule | product | bond dissociation enthalpy (kJ/mol) |
| --- | --- | --- | --- |
| formyl | O=CCSCF | O=C[CH]SCF + [H] | 359.1 |
| cyano | N#CCSCF | N#C[CH]SCF + [H] | 365.8 |
| acetyl | CC(=O)CSCF | CC(=O)[CH]SCF + [H] | 366.1 |
| acetamido | CC(=O)NCSCF | CC(=O)N[CH]SCF + [H] | 376.4 |
| methylthio | CSCSCF | CS[CH]SCF + [H] | 380.6 |
| mercapto | FCSCS | FCS[CH]S + [H] | 382.0 |
| tert-butyl | CC(C)(C)CSCF | CC(C)(C)[CH]SCF + [H] | 395.1 |
| ethyl | CCCSCF | CC[CH]SCF + [H] | 395.3 |
| methoxy | COCSCF | CO[CH]SCF + [H] | 395.3 |
| bromo | FCSCBr | FCS[CH]Br + [H] | 397.1 |
| H | CSCF | [CH2]SCF + [H] | 399.2 |
| hydroxymethyl | OCCSCF | OC[CH]SCF + [H] | 399.6 |

## Oxime formation with NO

| substituent | molecule | product | reaction enthalpy (kJ/mol) |
| --- | --- | --- | --- |
| methylsulfonyl | C=CCC(=O)CS(C)(=O)=O | C=CCC(CS(C)(=O)=O)=NO + O | -53.5 |
| trifluoromethyl | C=CCC(=O)CC(F)(F)F | C=CCC(CC(F)(F)F)=NO + O | -53.5 |
| dimethylamino | C=CCC(=O)CN(C)C | C=CCC(CN(C)C)=NO + O | -51.1 |
| methoxycarbonyl | C=CCC(=O)CC(=O)OC | C=CCC(CC(=O)OC)=NO + O | -49.5 |
| diazomethyl | C=CCC(=O)CC=[N+]=[N-] | C=CCC(CC=[N+]=[N-])=NO + O | -48.9 |
| dimethoxyphosphoryl | C=CCC(=O)CP(=O)(OC)OC | C=CCC(CP(=O)(OC)OC)=NO + O | -48.6 |
| benzyl | C=CCC(=O)CCc1ccccc1 | C=CCC(CCc1ccccc1)=NO + O | -47.6 |
| cyclopropyl | C=CCC(=O)CC1CC1 | C=CCC(CC1CC1)=NO + O | -46.7 |
| isopropyl | C=CCC(=O)CC(C)C | C=CCC(CC(C)C)=NO + O | -46.3 |
| ethyl | C=CCC(=O)CCC | C=CCC(CCC)=NO + O | -45.2 |
| tert-butyl | C=CCC(=O)CC(C)(C)C | C=CCC(CC(C)(C)C)=NO + O | -44.9 |
| hydroperoxy | C=CCC(=O)COO | C=CCC(COO)=NO + O | -44.4 |